Bonds broken and formed (calculated, isolated molecules, 298.15 K, bond dissociation enthalpies in kcal/mol, ±0.5 kcal/mol)

CSc1cc(-c2ccccc2)on1 + OO → CSc1cc(O)on1 + Oc1ccccc1: ΔH -53.7 kcal/mol
  broken: C-C in CSc1cc(-c2ccccc2)on1 126.1, O-O in OO 50.1
  formed: C-O in CSc1cc(O)on1 118.6, C-O in Oc1ccccc1 111.3

CSc1cc(Br)no1 + C → CC + Sc1cc(Br)no1: ΔH 2.6 kcal/mol
  broken: C-S in CSc1cc(Br)no1 67.0, C-H in C 104.7
  formed: C-C in CC 90.0, S-H in Sc1cc(Br)no1 79.1